## Computed vibrations (isolated molecules, harmonic)

### CSc1cccc(C(C)=O)c1, C9H10OS

Vibrational wavenumbers, cm⁻¹: 45, 56, 131, 139, 171, 186, 242, 252, 325, 361, 415, 422, 486, 492, 595, 620, 683, 699, 749, 796, 813, 914, 923, 976, 977, 993, 994, 1013, 1047, 1102, 1114, 1135, 1192, 1283, 1309, 1345, 1361, 1392, 1457, 1477, 1479, 1488, 1492, 1507, 1624, 1632, 1744, 3048, 3049, 3119, 3141, 3151, 3167, 3179, 3197, 3212, 3224
Zero-point energy: 437.4 kJ/mol
Entropy at 298.15 K (vibrations below 60 cm^-1 counted as 60): 435.2 J/(mol K)
Rotational constants (GHz): 1.679, 0.620, 0.456

### CSc1cccc(CC(=O)O)c1, C9H10O2S

Vibrational wavenumbers, cm⁻¹: 13, 36, 50, 82, 163, 173, 231, 259, 290, 357, 422, 434, 440, 494, 541, 596, 636, 689, 702, 751, 773, 799, 875, 898, 901, 930, 960, 976, 990, 992, 1014, 1107, 1122, 1140, 1189, 1230, 1239, 1307, 1320, 1346, 1363, 1389, 1461, 1477, 1486, 1494, 1514, 1629, 1637, 1814, 3046, 3084, 3137, 3146, 3149, 3179, 3188, 3202, 3203, 3769
Zero-point energy: 453.6 kJ/mol
Entropy at 298.15 K (vibrations below 60 cm^-1 counted as 60): 455.2 J/(mol K)
Rotational constants (GHz): 1.281, 0.510, 0.392

### CSc1cccc(CN)c1, C8H11NS

Vibrational wavenumbers, cm⁻¹: 36, 41, 128, 175, 178, 239, 253, 287, 328, 396, 428, 447, 522, 619, 691, 713, 750, 795, 848, 888, 897, 903, 941, 976, 988, 988, 1013, 1098, 1110, 1120, 1157, 1194, 1242, 1310, 1342, 1360, 1371, 1390, 1456, 1477, 1495, 1498, 1517, 1620, 1643, 1667, 3046, 3054, 3102, 3137, 3149, 3157, 3170, 3191, 3217, 3489, 3572
Zero-point energy: 459.5 kJ/mol
Entropy at 298.15 K (vibrations below 60 cm^-1 counted as 60): 421.0 J/(mol K)
Rotational constants (GHz): 2.395, 0.638, 0.527

### C[Si](C)(C)c1cccc(-c2ccccc2)c1, C15H18Si

Vibrational wavenumbers, cm⁻¹: 15, 46, 64, 86, 102, 136, 156, 172, 181, 185, 191, 197, 249, 254, 280, 327, 363, 391, 413, 448, 513, 580, 623, 626, 632, 676, 694, 702, 702, 711, 718, 763, 767, 774, 801, 816, 860, 862, 865, 877, 918, 930, 944, 989, 999, 1005, 1011, 1018, 1042, 1069, 1101, 1107, 1147, 1173, 1194, 1202, 1282, 1287, 1288, 1295, 1310, 1318, 1348, 1357, 1420, 1457, 1459, 1461, 1470, 1470, 1478, 1482, 1510, 1537, 1612, 1628, 1637, 1653, 3026, 3026, 3027, 3107, 3109, 3110, 3112, 3114, 3114, 3146, 3170, 3177, 3179, 3182, 3190, 3197, 3197, 3208
Zero-point energy: 740.6 kJ/mol
Entropy at 298.15 K (vibrations below 60 cm^-1 counted as 60): 545.0 J/(mol K)
Rotational constants (GHz): 0.965, 0.240, 0.210

### C[Si](C)(C)c1cccc(S)c1, C9H14SSi

Vibrational wavenumbers, cm⁻¹: 17, 80, 96, 104, 155, 170, 177, 180, 183, 195, 198, 238, 250, 332, 369, 422, 428, 523, 630, 676, 676, 699, 703, 709, 765, 768, 784, 798, 862, 866, 878, 890, 922, 934, 994, 1012, 1105, 1130, 1162, 1195, 1284, 1288, 1289, 1296, 1348, 1423, 1457, 1459, 1461, 1470, 1470, 1477, 1504, 1607, 1623, 2717, 3026, 3027, 3028, 3108, 3109, 3111, 3113, 3114, 3114, 3146, 3172, 3182, 3198
Zero-point energy: 525.7 kJ/mol
Entropy at 298.15 K (vibrations below 60 cm^-1 counted as 60): 490.7 J/(mol K)
Rotational constants (GHz): 1.427, 0.467, 0.395